## Conformers (computed, gas phase, atoms numbered as in the SMILES, hydrogens last, machine-learned potential, ±0.4 kJ/mol)

### O=C(Nc1nnc[nH]1)c1cccc2cnccc12

conformer: shape | ΔE (kJ/mol)
- 1: O1-C2-N3-C4 2°; C2-N3-C4-N5 -179°; O1-C2-C9-C10 -139°; hydrogen bond N8-H···O1 2.08 Å | 0.00
- 2: O1-C2-N3-C4 -3°; C2-N3-C4-N5 -179°; O1-C2-C9-C10 -41°; hydrogen bond N8-H···O1 2.08 Å | 3.07
- 3: O1-C2-N3-C4 -175°; C2-N3-C4-N5 -149°; O1-C2-C9-C10 55° | 31.12
- 4: O1-C2-N3-C4 -173°; C2-N3-C4-N5 -135°; O1-C2-C9-C10 -127° | 31.75

### O=C(Nc1nncc(C(F)F)n1)c1cnnnc1

- 1: O1-C2-N3-C4 156°; C2-N3-C4-N5 179°; C7-C8-C9-F10 54°; O1-C2-C13-C14 135° | 0.00
- 2: O1-C2-N3-C4 1°; C2-N3-C4-N5 -157°; C7-C8-C9-F10 51°; O1-C2-C13-C14 21° | 0.58
- 3: O1-C2-N3-C4 -151°; C2-N3-C4-N5 1°; C7-C8-C9-F10 67°; O1-C2-C13-C14 -138° | 1.95
- 4: O1-C2-N3-C4 -151°; C2-N3-C4-N5 4°; C7-C8-C9-F10 40°; O1-C2-C13-C14 35° | 2.06
- 5: O1-C2-N3-C4 2°; C2-N3-C4-N5 30°; C7-C8-C9-F10 77°; O1-C2-C13-C14 -157° | 8.28